Enthalpies of isomers (calculated, isolated molecules, 298.15 K):

**C7H11NO2 (±0.8 kJ/mol)**

{"isomer": "CCC[C@@](O)(C#N)[C@H]1CO1", "enthalpy_above_the_lowest_of_these_kj_per_mol": 0}
{"isomer": "CCC[C@@](O)(C#N)[C@@H]1CO1", "enthalpy_above_the_lowest_of_these_kj_per_mol": 3}

**C14H19P (±3 kJ/mol)**

{"isomer": "CP(C)[C@@H]1C[C@H]1/C=C/Cc1ccccc1", "enthalpy_above_the_lowest_of_these_kj_per_mol": 95}
{"isomer": "Cc1ccc([C@@H]2C[C@H]2/C=C/P(C)C)cc1", "enthalpy_above_the_lowest_of_these_kj_per_mol": 87}
{"isomer": "CP(C)[C@@H]1CCC=C[C@H]1c1ccccc1", "enthalpy_above_the_lowest_of_these_kj_per_mol": 0}
{"isomer": "CP(C)c1cccc(/C=C/C2CCC2)c1", "enthalpy_above_the_lowest_of_these_kj_per_mol": 89}
{"isomer": "Cc1ccc(/C(=C\\P(C)C)C2CC2)cc1", "enthalpy_above_the_lowest_of_these_kj_per_mol": 89}
{"isomer": "Cc1ccc(/C=C/[C@@H]2C[C@H]2P(C)C)cc1", "enthalpy_above_the_lowest_of_these_kj_per_mol": 75}

**C17H25BN2O2S2 (±1.4 kJ/mol)**

{"isomer": "CN(C)[C@@H]1SCC[C@@H]2[C@H]1CCS[C@]2(/C=N/c1ccccc1)B(O)O", "enthalpy_above_the_lowest_of_these_kj_per_mol": 0}
{"isomer": "CN(C)[C@@H]1SCC[C@@H]2[C@@H]1CCS[C@@]2(/C=N/c1ccccc1)B(O)O", "enthalpy_above_the_lowest_of_these_kj_per_mol": 18}
{"isomer": "CN(C)[C@@H]1SCC[C@@H]2[C@@H]1CCS[C@]2(/C=N/c1ccccc1)B(O)O", "enthalpy_above_the_lowest_of_these_kj_per_mol": 10}
{"isomer": "CN(C)[C@@H]1SCC[C@@H]2[C@H]1CCS[C@@]2(/C=N\\c1ccccc1)B(O)O", "enthalpy_above_the_lowest_of_these_kj_per_mol": 65}

**C12H21NO2Si (±3 kJ/mol)**

{"isomer": "COC(C[Si](C)(C)C)(OC)c1ccncc1", "enthalpy_above_the_lowest_of_these_kj_per_mol": 71}
{"isomer": "C[Si](C)(C)[C@@H](O)[C@H](O)Cc1ccc(N)cc1", "enthalpy_above_the_lowest_of_these_kj_per_mol": 0}
{"isomer": "C[Si](C)(C)COCOCc1ccc(N)cc1", "enthalpy_above_the_lowest_of_these_kj_per_mol": 69}

**C6H13N (±0.7 kJ/mol)**

{"isomer": "CCC/C=N/CC", "enthalpy_above_the_lowest_of_these_kj_per_mol": 0}
{"isomer": "CCC/C=N\\CC", "enthalpy_above_the_lowest_of_these_kj_per_mol": 15}

**C13H17NO (±1 kJ/mol)**

{"isomer": "CC(C)/C=N/C(=O)CCc1ccccc1", "enthalpy_above_the_lowest_of_these_kj_per_mol": 0}
{"isomer": "CC(C)/C=N\\C(=O)CCc1ccccc1", "enthalpy_above_the_lowest_of_these_kj_per_mol": 1}

**C11H14O3 (±3 kJ/mol)**

{"isomer": "CCc1cccc(OC)c1OC(C)=O", "enthalpy_above_the_lowest_of_these_kj_per_mol": 125}
{"isomer": "CC(C)(C)c1cc(O)cc(C(=O)O)c1", "enthalpy_above_the_lowest_of_these_kj_per_mol": 24}
{"isomer": "CC(C)(C)c1ccc(C(=O)O)c(O)c1", "enthalpy_above_the_lowest_of_these_kj_per_mol": 0}
{"isomer": "CC(C)(C)c1ccc(C(=O)OO)cc1", "enthalpy_above_the_lowest_of_these_kj_per_mol": 287}

**C8H14 (±1.5 kJ/mol)**

{"isomer": "C#CCCC(C)(C)C", "enthalpy_above_the_lowest_of_these_kj_per_mol": 56}
{"isomer": "C=C(C)CCC(=C)C", "enthalpy_above_the_lowest_of_these_kj_per_mol": 0}